## Geometry and vibrations, calculated (gas phase, Å, at the energy minimum)

### NS(=O)(=O)c1nonc1S(=O)(=O)[C@@H](Br)Oc1nnn[nH]1, C4H4BrN7O6S2

24
NS(=O)(=O)c1nonc1S(=O)(=O)[C@@H](Br)Oc1nnn[nH]1
C -1.1629 -1.6034 -0.1142
O -0.3367 0.9438 1.3056
H 2.2843 1.4229 0.9057
C 0.1365 -2.1899 -0.2214
H 0.7906 -0.3288 -2.4121
H -2.0163 1.9695 0.6498
S -1.7926 -0.0190 -0.5970
N 1.4628 -1.0787 -2.3036
N 1.6322 2.1755 1.0635
H 1.4355 -1.8200 -2.9866
N 0.8738 4.1478 1.0670
O 2.5873 -2.6662 -0.8196
N 0.0603 -3.4198 0.2005
O -3.1549 -0.1568 -0.9645
S 1.7054 -1.5624 -0.7958
O 1.9446 -0.4057 -0.0037
O -0.8197 0.5325 -1.4931
Br -2.7976 0.2760 2.2988
N 1.9701 3.4809 0.9869
N -1.9865 -2.4941 0.3671
N -0.2045 3.3152 1.1946
C -1.6763 0.9692 0.9190
O -1.2436 -3.6070 0.5705
C 0.3083 2.1183 1.1826

Vibrational wavenumbers, cm⁻¹: 10, 42, 49, 60, 68, 97, 119, 134, 148, 155, 190, 209, 239, 257, 276, 299, 323, 342, 372, 379, 413, 473, 481, 493, 525, 548, 566, 580, 617, 644, 647, 720, 726, 729, 736, 814, 822, 892, 929, 932, 993, 1041, 1059, 1078, 1086, 1095, 1110, 1143, 1163, 1224, 1233, 1277, 1319, 1366, 1381, 1418, 1426, 1457, 1521, 1531, 1591, 1611, 3103, 3506, 3619, 3651
Zero-point energy: 84.4 kcal/mol
Entropy at 298.15 K (vibrations below 60 cm^-1 counted as 60): 584.4 J/(mol K)
Rotational constants (GHz): 0.290, 0.247, 0.162

### NS(=O)(=O)c1nscc1C(F)F, C4H4F2N2O2S2

16
NS(=O)(=O)c1nscc1C(F)F
H -2.6352 -1.3426 -0.2613
C 0.1147 -0.2721 -0.8968
F -0.1876 0.3671 2.0836
H 0.5473 1.9077 1.0653
C 2.2022 -0.7022 -0.0907
O -1.3646 1.7451 -0.4193
H -2.1324 -0.3322 1.0144
C 0.8231 0.8898 1.3209
H 3.0999 -0.7043 0.5049
N 0.4920 -1.1154 -1.8308
F 1.9313 0.9079 2.0978
O -2.0252 0.2187 -2.2838
C 1.0525 0.0043 0.1386
S -1.5120 0.4444 -0.9835
S 2.0221 -1.6104 -1.5105
N -2.4281 -0.4058 0.0512

Vibrational wavenumbers, cm⁻¹: 60, 83, 126, 133, 158, 202, 273, 292, 321, 357, 399, 471, 488, 510, 538, 563, 575, 641, 661, 730, 811, 841, 852, 884, 899, 1058, 1084, 1101, 1146, 1183, 1217, 1343, 1386, 1405, 1444, 1448, 1566, 1592, 3155, 3254, 3535, 3658
Zero-point energy: 60.7 kcal/mol
Entropy at 298.15 K (vibrations below 60 cm^-1 counted as 60): 437.5 J/(mol K)
Rotational constants (GHz): 0.917, 0.729, 0.457